Conformers of CC(=O)Nc1ccc(C(=O)N=[N+]=[N-])cc1 (computed, gas phase, atoms numbered as in the SMILES, hydrogens last, from a machine-learned potential, ±0.004 eV):

conformer	shape	relative energy (eV)
1	C1-C2-N4-C5 -178°; C2-N4-C5-C6 178°; C7-C8-C9-O10 1°; C8-C9-N11-N12 -180°	0.000
2	C1-C2-N4-C5 -2°; C2-N4-C5-C6 41°; C7-C8-C9-O10 -1°; C8-C9-N11-N12 180°	0.135
3	C1-C2-N4-C5 0°; C2-N4-C5-C6 0°; C7-C8-C9-O10 180°; C8-C9-N11-N12 -180°	0.164